## Bond lengths and angles, calculated (gas phase, atoms numbered as in the SMILES, hydrogens last)

### C#C[C@@](C)(OC)N(C)c1c(/C=N\O)n[nH]c1N

| bond | length (Å) |
| --- | --- |
| C1#C2 | 1.205 |
| C2-C3 | 1.476 |
| C3-C4 | 1.527 |
| C3-O5 | 1.445 |
| O5-C6 | 1.418 |
| C3-N7 | 1.441 |
| N7-C8 | 1.463 |
| N7-C9 | 1.416 |
| C9:C10 | 1.416 |
| C10-C11 | 1.453 |
| C11=N12 | 1.287 |
| N12-O13 | 1.374 |
| C10:N14 | 1.333 |
| N14:N15 | 1.355 |
| N15:C16 | 1.350 |
| C16-N17 | 1.383 |
| C16:C9 | 1.386 |

| angle | value (degrees) |
| --- | --- |
| C1-C2-C3 | 177.7 |
| C2-C3-C4 | 109.4 |
| C2-C3-O5 | 109.6 |
| C2-C3-N7 | 108.5 |
| C4-C3-O5 | 110.1 |
| C4-C3-N7 | 111.2 |
| O5-C3-N7 | 108.0 |
| C3-O5-C6 | 115.8 |
| C3-N7-C8 | 115.8 |
| C3-N7-C9 | 115.5 |
| C8-N7-C9 | 113.4 |
| N7-C9-C10 | 125.8 |
| N7-C9-C16 | 129.4 |
| C10-C9-C16 | 104.8 |

### C#C[C@@](C)(Sc1cnnc2scnc12)c1ccncc1

| bond | length (Å) |
| --- | --- |
| C1#C2 | 1.206 |
| C2-C3 | 1.459 |
| C3-C4 | 1.533 |
| C3-S5 | 1.866 |
| S5-C6 | 1.761 |
| C6:C7 | 1.396 |
| C7:N8 | 1.340 |
| N8:N9 | 1.328 |
| N9:C10 | 1.325 |
| C10:S11 | 1.735 |
| S11:C12 | 1.735 |
| C12:N13 | 1.296 |
| N13:C14 | 1.376 |
| C3-C15 | 1.518 |
| C15:C16 | 1.393 |
| C16:C17 | 1.386 |
| C17:N18 | 1.337 |
| N18:C19 | 1.334 |
| C19:C20 | 1.391 |
| C14:C6 | 1.390 |
| C20:C15 | 1.391 |
| C14:C10 | 1.411 |

| angle | value (degrees) |
| --- | --- |
| C1-C2-C3 | 179.2 |
| C2-C3-C4 | 109.5 |
| C2-C3-S5 | 108.8 |
| C2-C3-C15 | 112.2 |
| C4-C3-S5 | 104.2 |
| C4-C3-C15 | 113.1 |
| S5-C3-C15 | 108.7 |
| C3-S5-C6 | 99.7 |
| S5-C6-C7 | 121.1 |
| S5-C6-C14 | 123.6 |
| C7-C6-C14 | 115.3 |
| C6-C7-N8 | 125.4 |
| C7-N8-N9 | 119.8 |
| N8-N9-C10 | 117.3 |

### C#C[C@@](C)(n1nnc(NC)n1)[C@@](Br)(OCC)c1nc(F)cs1

| bond | length (Å) |
| --- | --- |
| C1#C2 | 1.203 |
| C2-C3 | 1.463 |
| C3-C4 | 1.527 |
| C3-N5 | 1.469 |
| N5:N6 | 1.317 |
| N6:N7 | 1.311 |
| N7:C8 | 1.355 |
| C8-N9 | 1.368 |
| N9-C10 | 1.455 |
| C8:N11 | 1.328 |
| C3-C12 | 1.577 |
| C12-Br13 | 2.004 |
| C12-O14 | 1.355 |
| O14-C15 | 1.436 |
| C15-C16 | 1.506 |
| C12-C17 | 1.512 |
| C17:N18 | 1.310 |
| N18:C19 | 1.347 |
| C19-F20 | 1.324 |
| C19:C21 | 1.361 |
| C21:S22 | 1.707 |
| N11:N5 | 1.335 |
| S22:C17 | 1.714 |

| angle | value (degrees) |
| --- | --- |
| C1-C2-C3 | 176.4 |
| C2-C3-C4 | 110.3 |
| C2-C3-N5 | 108.0 |
| C2-C3-C12 | 111.5 |
| C4-C3-N5 | 109.0 |
| C4-C3-C12 | 111.1 |
| N5-C3-C12 | 106.8 |
| C3-N5-N6 | 122.3 |
| C3-N5-N11 | 122.9 |
| N6-N5-N11 | 114.2 |
| N5-N6-N7 | 106.5 |
| N6-N7-C8 | 105.7 |
| N7-C8-N9 | 123.3 |
| N7-C8-N11 | 112.9 |

### C#C[C@@](C)(n1nnc(NC)n1)[C@](Br)(OCC)c1nc(F)cs1

| bond | length (Å) |
| --- | --- |
| C1#C2 | 1.203 |
| C2-C3 | 1.463 |
| C3-C4 | 1.528 |
| C3-N5 | 1.471 |
| N5:N6 | 1.316 |
| N6:N7 | 1.310 |
| N7:C8 | 1.357 |
| C8-N9 | 1.366 |
| N9-C10 | 1.452 |
| C8:N11 | 1.325 |
| C3-C12 | 1.577 |
| C12-Br13 | 1.976 |
| C12-O14 | 1.373 |
| O14-C15 | 1.436 |
| C15-C16 | 1.507 |
| C12-C17 | 1.508 |
| C17:N18 | 1.304 |
| N18:C19 | 1.349 |
| C19-F20 | 1.324 |
| C19:C21 | 1.361 |
| C21:S22 | 1.708 |
| N11:N5 | 1.342 |
| S22:C17 | 1.724 |

| angle | value (degrees) |
| --- | --- |
| C1-C2-C3 | 175.9 |
| C2-C3-C4 | 110.1 |
| C2-C3-N5 | 108.9 |
| C2-C3-C12 | 109.4 |
| C4-C3-N5 | 108.0 |
| C4-C3-C12 | 113.6 |
| N5-C3-C12 | 106.8 |
| C3-N5-N6 | 123.9 |
| C3-N5-N11 | 121.6 |
| N6-N5-N11 | 114.0 |
| N5-N6-N7 | 106.6 |
| N6-N7-C8 | 105.8 |
| N7-C8-N9 | 123.0 |
| N7-C8-N11 | 113.0 |